Computed electron affinities of radicals (isolated molecules, 298.15 K, ±2 kJ/mol)

radical	anion	electron affinity (kJ/mol)
[CH2]S(=O)(=O)C1CCC1N	[CH2-]S(=O)(=O)C1CCC1N	226
CS(=O)(=O)[C]1CCC1N	CS(=O)(=O)[C-]1CCC1N	199
CS(=O)(=O)C1CCC1[NH]	CS(=O)(=O)C1CCC1[NH-]	163
[O]CN1CCN(O)CC1	[O-]CN1CCN(O)CC1	214
[O]N1CCN(CO)CC1	[O-]N1CCN(CO)CC1	73
O=Cc1ccc([S])[nH]1	O=Cc1ccc([S-])[nH]1	258
O=CC1=CC=C(S)[N]1	O=Cc1ccc(S)[n-]1	274
O=C([N]CF)NCBr	O=C([N-]CF)NCBr	326